Electron affinities of radicals, calculated (isolated molecules, 298.15 K, ±0.5 kcal/mol)

| radical | anion | electron affinity (kcal/mol) |
| --- | --- | --- |
| [CH2]C(=O)NC1CCC(SC)C1 | [CH2-]C(=O)NC1CCC(SC)C1 | 38.3 |
| CSC1CCC([N]C(C)=O)C1 | CSC1CCC([N-]C(C)=O)C1 | 65.3 |
| [O]P(=O)(O)C1CCCC1CO | O=P([O-])(O)C1CCCC1CO | 106.2 |